## Conformers, calculated (isolated molecules, atoms numbered as in the SMILES, hydrogens last, ±0.4 kJ/mol)

### Cc1cc(C(=O)O)on1

conformer: shape, energy above the lowest (kJ/mol)
1: C3-C4-C5-O6 1°; C4-C5-O7-H14 -180°, 0.0
2: C3-C4-C5-O6 -178°; C4-C5-O7-H14 -180°, 1.7
3: C3-C4-C5-O6 -1°; C4-C5-O7-H14 0°, 9.6
4: C3-C4-C5-O6 -178°; C4-C5-O7-H14 1°, 30.2

### CC(=O)C[C@H](CC=O)c1ccc(C#N)cc1

1: C1-C2-C4-C5 -179°; C2-C4-C5-C6 -70°; C4-C5-C6-C7 166°; C5-C6-C7-O8 -7°; C4-C5-C9-C10 -125°, 0.0
2: C1-C2-C4-C5 165°; C2-C4-C5-C6 61°; C4-C5-C6-C7 66°; C5-C6-C7-O8 1°; C4-C5-C9-C10 89°, 0.3
3: C1-C2-C4-C5 160°; C2-C4-C5-C6 -81°; C4-C5-C6-C7 54°; C5-C6-C7-O8 -98°; C4-C5-C9-C10 58°, 1.4
4: C1-C2-C4-C5 -161°; C2-C4-C5-C6 -164°; C4-C5-C6-C7 69°; C5-C6-C7-O8 -106°; C4-C5-C9-C10 -106°, 2.4
5: C1-C2-C4-C5 -121°; C2-C4-C5-C6 -174°; C4-C5-C6-C7 169°; C5-C6-C7-O8 -7°; C4-C5-C9-C10 64°, 3.3

### COCc1cnn[nH]1

1: C1-O2-C3-C4 -71°; O2-C3-C4-C5 139°, 0.0
2: C1-O2-C3-C4 180°; O2-C3-C4-C5 171°, 0.6
3: C1-O2-C3-C4 64°; O2-C3-C4-C5 68°, 7.8